**Isomers of C4H8F3NO (calculated, isolated molecules, 298.15 K, from a machine-learned potential, ±0.4 kcal/mol)**

isomer: ΔH relative to the lowest isomer listed (kcal/mol)
COCNCC(F)(F)F: 23.7
NCCOCC(F)(F)F: 22.1
OCCNCC(F)(F)F: 16.8
N[C@](O)(CCF)C(F)F: 14.9
NCCCOC(F)(F)F: 11.0
NC[C@H](CO)C(F)(F)F: 10.2
N[C@H](CCO)C(F)(F)F: 9.0
C[C@H](N)COC(F)(F)F: 7.8
N[C@H](CO)CC(F)(F)F: 7.7
C[C@H](CN)OC(F)(F)F: 7.4
NC[C@H](O)CC(F)(F)F: 7.0
C[C@](N)(O)CC(F)(F)F: 0.0